Bond dissociation enthalpy by substituent (computed, gas phase, 298.15 K, machine-learned potential, ±1.8 kJ/mol)

| substituent | molecule | product | bond dissociation enthalpy (kJ/mol) |
| --- | --- | --- | --- |
| silyl | C#CCCC([SiH3])=S | C#CC[CH]C([SiH3])=S + [H] | 327.6 |
| H | C#CCCC=S | C#CC[CH]C=S + [H] | 334.1 |
| ethyl | C#CCCC(=S)CC | C#CC[CH]C(=S)CC + [H] | 339.7 |
| 4-cyanophenyl | C#CCCC(=S)c1ccc(C#N)cc1 | C#CC[CH]C(=S)c1ccc(C#N)cc1 + [H] | 340.7 |
| 4-chlorophenyl | C#CCCC(=S)c1ccc(Cl)cc1 | C#CC[CH]C(=S)c1ccc(Cl)cc1 + [H] | 345.7 |
| 4-aminophenyl | C#CCCC(=S)c1ccc(N)cc1 | C#CC[CH]C(=S)c1ccc(N)cc1 + [H] | 348.5 |